Calculated enthalpies of isomers (isolated molecules, 298.15 K, machine-learned potential, ±0.3 kcal/mol)

C20H26FNO2

isomer	relative enthalpy (kcal/mol)
CC(=O)N[C@]1(F)CC[C@H]2CCC[C@]2(CC(=O)c2ccccc2)CC1	1.6
CC(=O)N[C@]1(F)CC[C@H]2CCC[C@@]2(CC(=O)c2ccccc2)CC1	0.9
CC(=O)N[C@]1(F)CC[C@@H]2CCC[C@]2(CC(=O)c2ccccc2)CC1	0.0

C14H23N5

isomer	relative enthalpy (kcal/mol)
c1ncc(CN[C@H]2CNC[C@H]3CCCC[C@@H]3C2)nn1	5.6
c1ncc(CN[C@H]2CNC[C@H]3CCCC[C@H]3C2)nn1	2.1
c1ncc(CN[C@H]2CNC[C@@H]3CCCC[C@@H]3C2)nn1	1.4
c1ncc(CN[C@H]2CNC[C@@H]3CCCC[C@H]3C2)nn1	0.0

C4H5NO4

isomer	relative enthalpy (kcal/mol)
O=CC/C(O)=C\[N+](=O)[O-]	5.3
O=CC/C(O)=C/[N+](=O)[O-]	0.0